Distorted molecules, calculated positions (Å), relaxed positions (Å), forces (eV/Å, ±0.009) and work on the way back, half of force times distance (eV). Atoms in the order of the SMILES, hydrogens last

## O=C(O)[C@H]1CCC=C[C@H]1B(O)O

atom x y z x0 y0 z0 Fx Fy Fz work
O1 1.974 -0.113 0.350 2.052 -0.164 0.404 -0.380 -1.223 -1.675 -0.029
C2 1.425 -0.280 -0.756 1.474 -0.208 -0.654 0.778 2.947 4.753 0.368
O3 1.993 -0.734 -1.790 2.020 -0.784 -1.743 4.955 -3.095 -2.516 0.085
C4 0.128 0.347 -1.010 0.105 0.365 -0.927 -3.295 1.757 0.124 0.059
C5 -0.940 -0.691 -1.642 -0.804 -0.692 -1.565 4.592 0.575 2.941 0.425
C6 -0.969 -1.926 -0.642 -1.004 -1.870 -0.618 -5.371 3.844 -0.240 0.199
C7 -1.389 -1.463 0.831 -1.369 -1.400 0.760 4.421 8.596 -6.926 0.561
C8 -1.211 -0.109 1.156 -1.168 -0.148 1.178 -0.417 -5.496 -0.148 0.097
C9 -0.529 0.859 0.376 -0.504 0.927 0.364 1.994 2.670 -3.376 0.136
B10 0.489 1.786 1.194 0.552 1.795 1.172 0.139 -0.479 -2.063 0.025
O11 0.565 1.674 2.488 0.775 1.708 2.515 0.118 -3.434 6.019 0.035
O12 1.207 2.789 0.593 1.174 2.795 0.481 -8.092 -7.621 -6.398 0.469
H13 3.002 -1.085 -1.602 2.895 -1.093 -1.473 -3.750 1.409 -0.227 0.180
H14 0.293 1.266 -1.777 0.266 1.180 -1.637 -0.318 -2.060 1.879 0.224
H15 -0.329 -0.833 -2.502 -0.389 -1.025 -2.514 -0.863 -1.112 -1.509 0.142
H16 -1.801 -0.098 -1.708 -1.768 -0.222 -1.765 -1.503 0.074 -0.522 -0.015
H17 -1.809 -2.450 -1.149 -1.787 -2.525 -1.002 1.022 -1.037 0.996 0.123
H18 -0.065 -2.324 -0.470 -0.096 -2.479 -0.577 3.059 -2.198 -0.506 0.150
H19 -1.843 -2.078 1.354 -1.830 -2.114 1.431 -4.021 -5.590 5.204 0.275
H20 -1.415 0.155 2.150 -1.515 0.128 2.169 -0.771 0.477 1.252 0.044
H21 -1.273 1.602 0.031 -1.277 1.647 0.063 -0.023 -0.031 0.023 0.000
H22 0.379 0.748 3.050 0.405 0.913 2.900 0.522 3.932 -3.016 0.557
H23 1.719 3.309 0.966 1.797 3.268 1.036 7.206 7.093 5.929 0.343

Sum of the work: 4.454 eV. Energy above the relaxed shape: 4.481 eV

## CO/C=C\Cc1ccc(C#N)cc1

atom x y z x0 y0 z0 Fx Fy Fz work
C1 0.569 3.171 -2.602 0.569 3.171 -2.602 -0.010 0.042 -0.002 0.000
O2 0.129 2.082 -1.806 0.129 2.082 -1.806 -0.004 -0.036 0.017 0.000
C3 0.274 0.870 -2.408 0.274 0.870 -2.408 0.011 0.026 -0.007 0.000
C4 -0.371 -0.214 -1.980 -0.371 -0.214 -1.980 0.005 -0.011 0.051 0.000
C5 -1.334 -0.212 -0.828 -1.334 -0.212 -0.828 -0.175 -0.143 -0.058 0.000
C6 -0.698 -0.698 0.452 -0.698 -0.698 0.452 -0.923 0.242 -1.371 0.000
C7 -1.137 -1.859 1.082 -1.137 -1.859 1.082 -0.101 -0.113 -0.035 0.000
C8 -0.544 -2.300 2.258 -0.544 -2.300 2.258 -0.787 -1.377 0.443 0.000
C9 0.502 -1.569 2.819 0.502 -1.569 2.819 -3.188 -5.953 2.059 0.000
C10 1.113 -2.011 4.038 1.113 -2.011 4.038 0.248 0.589 -0.293 0.000
N11 1.606 -2.367 5.024 1.606 -2.367 5.024 -0.076 -0.050 -0.051 0.000
C12 0.708 -0.570 2.063 0.951 -0.401 2.196 11.642 7.489 6.942 2.509
C13 0.354 0.024 1.021 0.354 0.024 1.021 -4.109 1.415 -6.592 0.000
H14 0.482 4.063 -1.990 0.482 4.063 -1.990 0.002 -0.022 -0.017 0.000
H15 1.609 3.036 -2.902 1.609 3.036 -2.902 0.004 0.001 0.003 0.000
H16 -0.054 3.277 -3.492 -0.054 3.277 -3.492 0.007 -0.001 0.012 0.000
H17 0.972 0.838 -3.238 0.972 0.838 -3.238 0.005 -0.006 -0.011 0.000
H18 -0.148 -1.150 -2.471 -0.148 -1.150 -2.471 0.000 -0.006 -0.004 0.000
H19 -1.702 0.804 -0.679 -1.702 0.804 -0.679 0.013 0.000 0.020 0.000
H20 -2.193 -0.842 -1.063 -2.193 -0.842 -1.063 -0.010 0.022 -0.038 0.000
H21 -1.952 -2.425 0.651 -1.952 -2.425 0.651 0.015 0.007 0.011 0.000
H22 -0.888 -3.202 2.745 -0.888 -3.202 2.745 -0.154 -0.107 -0.088 0.000
H23 1.760 0.162 2.638 1.760 0.162 2.638 -2.685 -1.889 -1.453 0.000
H24 0.702 0.925 0.532 0.702 0.925 0.532 0.268 -0.120 0.458 0.000

Sum of the work: 2.509 eV. Energy above the relaxed shape: 2.910 eV

## C=C[C@H](N/C=C\B(O)O)[C@H]1CO1

atom x y z x0 y0 z0 Fx Fy Fz work
C1 2.312 0.419 -1.951 2.312 0.419 -1.951 0.164 0.065 -0.147 0.000
C2 2.152 -0.734 -1.307 2.152 -0.734 -1.307 0.570 0.707 0.161 0.000
C3 0.925 -1.111 -0.585 0.884 -1.194 -0.644 -1.773 -4.017 -2.399 0.274
N4 -0.112 -0.160 -0.618 -0.112 -0.160 -0.618 0.212 1.338 0.385 0.000
C5 -1.431 -0.442 -0.419 -1.431 -0.442 -0.419 -0.056 -0.163 0.072 0.000
C6 -2.379 0.439 -0.010 -2.379 0.439 -0.010 0.079 -0.058 -0.045 0.000
B7 -2.102 1.886 0.401 -2.102 1.886 0.401 0.035 0.087 0.030 0.000
O8 -3.064 2.776 0.810 -3.064 2.776 0.810 -0.029 -0.039 -0.012 0.000
O9 -0.809 2.371 0.387 -0.809 2.371 0.387 -0.030 0.041 0.019 0.000
C10 1.207 -1.752 0.734 1.207 -1.752 0.734 0.260 0.424 0.891 0.000
C11 0.849 -1.043 1.960 0.849 -1.043 1.960 0.135 -0.150 0.297 0.000
O12 0.087 -2.169 1.505 0.087 -2.169 1.505 -0.027 0.076 -0.227 0.000
H13 3.261 0.671 -2.400 3.261 0.671 -2.400 -0.051 -0.040 -0.103 0.000
H14 1.503 1.128 -2.058 1.503 1.128 -2.058 0.008 0.033 0.060 0.000
H15 2.985 -1.425 -1.235 2.985 -1.425 -1.235 -0.074 -0.020 0.025 0.000
H16 0.476 -2.030 -1.224 0.476 -2.030 -1.224 0.893 1.530 1.126 0.000
H17 0.188 0.754 -0.309 0.188 0.754 -0.309 -0.300 0.180 -0.033 0.000
H18 -1.693 -1.468 -0.648 -1.693 -1.468 -0.648 0.024 -0.023 -0.008 0.000
H19 -3.385 0.041 0.033 -3.385 0.041 0.033 0.005 -0.003 -0.021 0.000
H20 -3.943 2.399 0.803 -3.943 2.399 0.803 0.027 0.014 0.003 0.000
H21 -0.784 3.287 0.674 -0.784 3.287 0.674 -0.001 -0.036 -0.010 0.000
H22 2.045 -2.443 0.765 2.045 -2.443 0.765 -0.028 0.038 -0.091 0.000
H23 1.421 -1.217 2.861 1.421 -1.217 2.861 -0.044 0.006 0.030 0.000
H24 0.332 -0.094 1.889 0.332 -0.094 1.889 0.000 0.012 -0.002 0.000

Sum of the work: 0.274 eV. Energy above the relaxed shape: 0.295 eV

## O=C(NCl)NCCl

atom x y z x0 y0 z0 Fx Fy Fz work
O1 -1.394 -0.910 0.326 -1.349 -1.151 0.357 -6.937 -2.354 0.343 0.133
C2 -0.277 -0.938 0.294 -0.187 -0.817 0.315 13.072 6.045 -0.263 0.951
N3 0.832 -1.821 0.559 0.809 -1.780 0.529 0.475 5.717 0.504 0.104
Cl4 2.407 -1.575 -0.205 2.376 -1.518 -0.116 -1.927 -0.425 0.550 0.042
N5 0.478 0.486 0.161 0.247 0.470 0.188 -37.846 -10.884 1.736 4.482
C6 -0.745 1.456 -0.104 -0.686 1.488 -0.131 7.129 0.975 0.313 0.222
Cl7 -0.880 1.672 -1.778 -0.895 1.712 -1.909 -0.777 0.034 -2.900 0.196
H8 0.423 -2.618 0.467 0.475 -2.695 0.260 -1.531 -7.409 -0.971 0.346
H9 1.176 0.711 0.128 1.220 0.631 -0.007 30.919 9.661 -1.675 0.407
H10 -0.383 2.457 0.171 -0.353 2.444 0.252 -0.606 -0.536 0.914 0.031
H11 -1.631 1.132 0.269 -1.657 1.214 0.262 -1.970 -0.823 1.449 -0.013

Sum of the work: 6.901 eV. Energy above the relaxed shape: 6.489 eV

## C=COCS(C)(=O)=O

atom x y z x0 y0 z0 Fx Fy Fz work
C1 -0.482 -2.107 2.032 -0.502 -2.133 1.960 3.145 -0.178 -7.850 0.253
C2 -0.753 -1.109 1.120 -0.829 -1.136 1.150 -0.635 -1.674 2.992 0.092
O3 -0.276 -1.095 -0.177 -0.339 -1.091 -0.136 -1.404 0.586 1.172 0.069
C4 -0.869 -0.037 -0.905 -0.826 -0.058 -0.937 3.947 -1.088 -3.709 0.156
S5 0.107 1.470 -0.665 0.014 1.503 -0.642 -6.422 2.465 2.412 0.367
C6 1.665 1.061 -0.902 1.710 1.100 -0.905 4.750 1.488 -1.272 0.138
O7 -0.368 2.388 -1.673 -0.429 2.400 -1.669 0.687 -0.361 -0.072 -0.023
O8 -0.180 1.865 0.734 -0.154 1.841 0.741 1.368 -0.845 -1.983 0.021
H9 0.166 -2.976 1.625 0.153 -2.929 1.639 -1.100 1.459 1.225 0.050
H10 -0.890 -2.085 2.920 -0.895 -2.144 2.963 -1.873 0.020 4.369 0.098
H11 -1.482 -0.356 1.512 -1.462 -0.308 1.436 0.918 -0.132 -1.202 0.052
H12 -0.625 -0.329 -2.045 -0.660 -0.325 -1.978 -1.043 0.726 2.392 0.100
H13 -1.879 0.216 -0.744 -1.884 0.160 -0.774 -1.165 0.036 0.400 -0.004
H14 1.885 0.837 -1.987 1.854 0.817 -1.944 -0.385 -0.051 1.321 0.035
H15 2.271 2.045 -0.656 2.267 2.006 -0.676 -1.182 -1.920 -0.339 0.043
H16 1.926 0.297 -0.199 1.986 0.298 -0.227 0.396 -0.531 0.145 0.010

Sum of the work: 1.456 eV. Energy above the relaxed shape: 1.441 eV

## CC(C)/C=C\C(=O)OCCl

atom x y z x0 y0 z0 Fx Fy Fz work
C1 2.021 -0.109 0.715 2.021 -0.109 0.715 0.013 0.014 0.009 0.000
C2 0.988 -0.489 -0.346 0.988 -0.489 -0.346 0.001 -0.023 -0.003 0.000
C3 1.575 -1.490 -1.339 1.575 -1.490 -1.339 0.008 0.001 0.012 0.000
C4 0.552 0.742 -1.079 0.552 0.742 -1.079 0.016 -0.007 -0.003 0.000
C5 -0.587 1.440 -0.992 -0.587 1.440 -0.992 -0.024 0.018 -0.004 0.000
C6 -1.752 1.167 -0.133 -1.752 1.167 -0.133 -0.035 0.024 -0.003 0.000
O7 -2.870 1.530 -0.382 -2.870 1.530 -0.382 0.020 -0.006 0.006 0.000
O8 -1.434 0.490 1.012 -1.434 0.490 1.012 -0.011 -0.046 0.086 0.000
C9 -2.525 0.128 1.813 -2.525 0.128 1.813 0.927 -0.375 2.342 0.000
Cl10 -3.204 -1.433 1.288 -3.204 -1.433 1.288 0.032 0.045 0.028 0.000
H11 2.377 -1.000 1.233 2.377 -1.000 1.233 -0.002 0.003 -0.008 0.000
H12 1.592 0.570 1.450 1.592 0.570 1.450 0.002 -0.002 -0.003 0.000
H13 2.883 0.381 0.257 2.883 0.381 0.257 -0.011 -0.007 0.005 0.000
H14 0.135 -0.943 0.151 0.135 -0.943 0.151 -0.001 0.003 -0.002 0.000
H15 0.838 -1.790 -2.081 0.838 -1.790 -2.081 -0.002 0.000 -0.008 0.000
H16 1.919 -2.383 -0.818 1.919 -2.383 -0.818 -0.009 -0.002 0.000 0.000
H17 2.429 -1.058 -1.863 2.429 -1.058 -1.863 0.006 0.006 0.002 0.000
H18 1.277 1.109 -1.802 1.277 1.109 -1.802 -0.003 -0.001 0.000 0.000
H19 -0.750 2.281 -1.652 -0.750 2.281 -1.652 0.000 -0.013 0.008 0.000
H20 -2.109 -0.019 2.918 -2.147 -0.006 2.818 -0.958 0.381 -2.544 0.148
H21 -3.320 0.861 1.750 -3.320 0.861 1.750 0.030 -0.013 0.082 0.000

Sum of the work: 0.148 eV. Energy above the relaxed shape: 0.164 eV